## Effects of one substituent (calculated, isolated molecules, 298.15 K, ±2 kJ/mol)

### Bond dissociation enthalpy

| substituent | molecule | product | bond dissociation enthalpy (kJ/mol) |
| --- | --- | --- | --- |
| cyano | CS(=O)(=O)CNC(=O)C(N)C#N | CS(=O)(=O)CNC(=O)[CH]C#N + [NH2] | 320 |
| mercapto | CS(=O)(=O)CNC(=O)C(N)S | CS(=O)(=O)CNC(=O)[CH]S + [NH2] | 327 |
| tert-butyl | CC(C)(C)C(N)C(=O)NCS(C)(=O)=O | CC(C)(C)[CH]C(=O)NCS(C)(=O)=O + [NH2] | 344 |
| ethyl | CCC(N)C(=O)NCS(C)(=O)=O | CC[CH]C(=O)NCS(C)(=O)=O + [NH2] | 345 |
| chloro | CS(=O)(=O)CNC(=O)C(N)Cl | CS(=O)(=O)CNC(=O)[CH]Cl + [NH2] | 347 |
| carboxy | CS(=O)(=O)CNC(=O)C(N)C(=O)O | CS(=O)(=O)CNC(=O)[CH]C(=O)O + [NH2] | 350 |
| carbamoyl | CS(=O)(=O)CNC(=O)C(N)C(N)=O | CS(=O)(=O)CNC(=O)[CH]C(N)=O + [NH2] | 351 |
| methylsulfonyl | CS(=O)(=O)CNC(=O)C(N)S(C)(=O)=O | CS(=O)(=O)[CH]C(=O)NCS(C)(=O)=O + [NH2] | 369 |

### Proton affinity

| substituent | molecule | product | proton affinity (kJ/mol) |
| --- | --- | --- | --- |
| cyano | C#CN1CCOC(C#N)C1 | C#C[NH+]1CCOC(C#N)C1 | 840 |
| formyl | C#CN1CCOC(C=O)C1 | C#C[NH+]1CCOC(C=O)C1 | 850 |
| ethynyl | C#CC1CN(C#C)CCO1 | C#CC1C[NH+](C#C)CCO1 | 874 |
| cyclopropyl | C#CN1CCOC(C2CC2)C1 | C#C[NH+]1CCOC(C2CC2)C1 | 877 |
| isopropyl | C#CN1CCOC(C(C)C)C1 | C#C[NH+]1CCOC(C(C)C)C1 | 878 |
| acetoxy | C#CN1CCOC(OC(C)=O)C1 | C#C[NH+]1CCOC(OC(C)=O)C1 | 884 |
| hydroxymethyl | C#CN1CCOC(CO)C1 | C#C[NH+]1CCOC(CO)C1 | 885 |
| methoxycarbonyl | C#CN1CCOC(C(=O)OC)C1 | C#C[NH+]1CCOC(C(=O)OC)C1 | 898 |

| substituent | molecule | product | proton affinity (kJ/mol) |
| --- | --- | --- | --- |
| 4-nitrophenyl | CCCC(O)c1ccc([N+](=O)[O-])cc1 | CCCC([OH2+])c1ccc([N+](=O)[O-])cc1 | 783 |
| fluoromethyl | CCCC(O)CF | CCCC([OH2+])CF | 786 |
| formyl | CCCC(O)C=O | CCCC([OH2+])C=O | 790 |
| allyl | C=CCC(O)CCC | C=CCC([OH2+])CCC | 822 |
| methoxymethyl | CCCC(O)COC | CCCC([OH2+])COC | 833 |
| benzyl | CCCC(O)Cc1ccccc1 | CCCC([OH2+])Cc1ccccc1 | 836 |